## Vibrations of CO[C@]1(C(F)F)Nc2n[nH]cc2[C@@H]1N, C7H10F2N4O (computed, isolated molecules, harmonic)

Harmonic vibrations (cm^-1): 48, 65, 87, 142, 151, 198, 227, 255, 267, 292, 300, 332, 366, 372, 398, 456, 524, 566, 617, 634, 662, 713, 745, 766, 803, 821, 835, 931, 968, 1033, 1046, 1079, 1101, 1112, 1116, 1151, 1176, 1183, 1201, 1221, 1228, 1263, 1308, 1342, 1368, 1386, 1419, 1436, 1476, 1490, 1500, 1507, 1516, 1558, 1662, 1677, 3030, 3033, 3111, 3113, 3151, 3273, 3505, 3588, 3599, 3704
Zero-point energy: 491.7 kJ/mol
Entropy at 298.15 K (vibrations below 60 cm^-1 counted as 60): 465.6 J/(mol K)
Rotational constants (GHz): 1.311, 0.518, 0.459